Bond dissociation enthalpies, calculated (isolated molecules, 298.15 K, ±0.02 eV)

**OCC1CCCC1Cl**

| bond | radicals formed | bond dissociation enthalpy (eV) |
| --- | --- | --- |
| C-C | [CH2]O + ClC1[CH]CCC1 | 3.603 |
| C-Cl | OCC1[CH]CCC1 + chlorine atom, [Cl] | 3.653 |
| C-H | OC[C]1CCCC1Cl + hydrogen atom, [H] | 4.058 |
| C-H | OCC1CCC[C]1Cl + hydrogen atom, [H] | 4.114 |
| C-O | hydroxyl radical, [OH] + [CH2]C1CCCC1Cl | 4.126 |
| C-H | O[CH]C1CCCC1Cl + hydrogen atom, [H] | 4.129 |
| C-H | OCC1CC[CH]C1Cl + hydrogen atom, [H] | 4.146 |
| C-H | OCC1C[CH]CC1Cl + hydrogen atom, [H] | 4.207 |
| C-H | OCC1[CH]CCC1Cl + hydrogen atom, [H] | 4.208 |
| O-H | [O]CC1CCCC1Cl + hydrogen atom, [H] | 4.572 |

**ClCN=CCBr**

| bond | radicals formed | bond dissociation enthalpy (eV) |
| --- | --- | --- |
| C-Br | [CH2]C=NCCl + bromine atom, [Br] | 2.410 |
| C-Cl | chlorine atom, [Cl] + [CH2]N=CCBr | 3.040 |
| C-N | [CH2]Cl + [N]=CCBr | 3.199 |
| C-H | Cl[CH]N=CCBr + hydrogen atom, [H] | 3.512 |
| C-H | ClCN=C[CH]Br + hydrogen atom, [H] | 3.713 |
| C-C | [CH]=NCCl + [CH2]Br | 3.910 |
| C-H | ClCN=[C]CBr + hydrogen atom, [H] | 4.335 |

**[N-]=[N+]=CC(=O)CB(O)O**

| bond | radicals formed | bond dissociation enthalpy (eV) |
| --- | --- | --- |
| C-C | [N-]=[N+]=C[C]=O + [CH2]B(O)O | 3.558 |
| C-C | [CH]=[N+]=[N-] + O=[C]CB(O)O | 3.823 |
| C-H | [N-]=[N+]=CC(=O)[CH]B(O)O + hydrogen atom, [H] | 4.011 |
| C-B | [CH2]C(=O)C=[N+]=[N-] + O[B]O | 4.393 |
| C-H | [N-]=[N+]=[C]C(=O)CB(O)O + hydrogen atom, [H] | 4.632 |
| O-H | [N-]=[N+]=CC(=O)CB([O])O + hydrogen atom, [H] | 4.904 |
| B-O | [N-]=[N+]=CC(=O)C[B]O + hydroxyl radical, [OH] | 6.377 |